**Acidities, computed (gas phase, 298.15 K, ±0.5 kcal/mol)**

CC(=O)OCOC(=O)C(O)C(C)C:

| ion formed | atom | deprotonation enthalpy (kcal/mol) |
| --- | --- | --- |
| [CH2-]C(=O)OCOC(=O)C(O)C(C)C | C | 357.1 |
| CC(=O)OCOC(=O)[C-](O)C(C)C | C | 361.4 |
| CC(=O)OCOC(=O)C([O-])C(C)C | O | 364.8 |

CC(=O)OCOC(=O)C(O)C1CC1:

| ion formed | atom | deprotonation enthalpy (kcal/mol) |
| --- | --- | --- |
| [CH2-]C(=O)OCOC(=O)C(O)C1CC1 | C | 359.1 |
| CC(=O)OCOC(=O)[C-](O)C1CC1 | C | 360.8 |
| CC(=O)OCOC(=O)C([O-])C1CC1 | O | 363.5 |

CC(=O)OCOC(=O)C(O)C=O:

| ion formed | atom | deprotonation enthalpy (kcal/mol) |
| --- | --- | --- |
| CC(=O)OCOC(=O)[C-](O)C=O | C | 331.3 |
| CC(=O)OCOC(=O)C([O-])C=O | O | 354.1 |
| [CH2-]C(=O)OCOC(=O)C(O)C=O | C | 355.1 |

CC(=O)OCOC(=O)C(O)CN:

| ion formed | atom | deprotonation enthalpy (kcal/mol) |
| --- | --- | --- |
| [CH2-]C(=O)OCOC(=O)C(O)CN | C | 358.1 |
| CC(=O)OCOC(=O)[C-](O)CN | C | 359.3 |
| CC(=O)OCOC(=O)C([O-])CN | O | 361.5 |

CC(=O)OCOC(=O)C(O)CO:

| ion formed | atom | deprotonation enthalpy (kcal/mol) |
| --- | --- | --- |
| CC(=O)OCOC(=O)C([O-])CO | O | 355.4 |
| CC(=O)OCOC(=O)[C-](O)CO | C | 356.9 |
| [CH2-]C(=O)OCOC(=O)C(O)CO | C | 357.8 |
| CC(=O)OCOC(=O)C(O)C[O-] | O | 358.2 |

CC(=O)OCOC(=O)C(O)Cc1ccccc1:

| ion formed | atom | deprotonation enthalpy (kcal/mol) |
| --- | --- | --- |
| CC(=O)OCOC(=O)[C-](O)Cc1ccccc1 | C | 357.7 |
| [CH2-]C(=O)OCOC(=O)C(O)Cc1ccccc1 | C | 357.7 |
| CC(=O)OCOC(=O)C([O-])Cc1ccccc1 | O | 359.8 |

CC(=O)OCOC(=O)C(O)F:

| ion formed | atom | deprotonation enthalpy (kcal/mol) |
| --- | --- | --- |
| CC(=O)OCOC(=O)C([O-])F | O | 345.1 |
| [CH2-]C(=O)OCOC(=O)C(O)F | C | 356.2 |
| CC(=O)OCOC(=O)[C-](O)F | C | 367.5 |

CC(=O)OCOC(=O)C(O)O:

| ion formed | atom | deprotonation enthalpy (kcal/mol) |
| --- | --- | --- |
| CC(=O)OCOC(=O)C([O-])O | O | 349.3 |
| [CH2-]C(=O)OCOC(=O)C(O)O | C | 349.5 |
| CC(=O)OCOC(=O)[C-](O)O | C | 367.4 |